## Tautomeric equilibria (calculated, isolated molecules, 298.15 K, from a machine-learned potential, ±0.5 kcal/mol)

| tautomer A | tautomer B | ΔH (A to B) (kcal/mol) | ΔG (A to B) (kcal/mol) | B at equilibrium (%) |
| --- | --- | --- | --- | --- |
| C=C(O)OCC(C)S(C)(=O)=O | CC(=O)OCC(C)S(C)(=O)=O | -25.4 | -25.8 | >99 |